## Conformers (calculated, gas phase, atoms numbered as in the SMILES, hydrogens last, ±0.004 eV)

### O=Cc1cccnc1C(=O)O

conformer	shape	energy above the lowest (eV)
1	O1-C2-C3-C4 1°; N7-C8-C9-O10 -180°; C8-C9-O11-H16 0°; hydrogen bond O11-H···N7 1.91 Å	0.000
2	O1-C2-C3-C4 14°; N7-C8-C9-O10 -151°; C8-C9-O11-H16 -178°	0.171
3	O1-C2-C3-C4 -10°; N7-C8-C9-O10 -47°; C8-C9-O11-H16 -179°	0.252
4	O1-C2-C3-C4 176°; N7-C8-C9-O10 89°; C8-C9-O11-H16 180°	0.280

### O=Cc1cccnc1Cc1ccccc1

conformer	shape	energy above the lowest (eV)
1	O1-C2-C3-C4 -1°; N7-C8-C9-C10 -104°; C8-C9-C10-C11 -132°	0.000
2	O1-C2-C3-C4 -180°; N7-C8-C9-C10 0°; C8-C9-C10-C11 -90°	0.098

### O=Cc1cccnc1Cl

conformer	shape	energy above the lowest (eV)
1	O1-C2-C3-C4 1°	0.000
2	O1-C2-C3-C4 180°	0.150

### O=Cc1cccnc1O

conformer	shape	energy above the lowest (eV)
1	O1-C2-C3-C4 180°; N7-C8-O9-H14 -180°; hydrogen bond O9-H···O1 1.77 Å	0.000
2	O1-C2-C3-C4 -1°; N7-C8-O9-H14 0°	0.089
3	O1-C2-C3-C4 -179°; N7-C8-O9-H14 0°	0.221

### O=Cc1cccnc1S

conformer	shape	energy above the lowest (eV)
1	O1-C2-C3-C4 180°; N7-C8-S9-H14 -180°	0.000
2	O1-C2-C3-C4 1°; N7-C8-S9-H14 0°	0.032

### OCc1cccnc1C(F)(F)F

conformer	shape	energy above the lowest (eV)
1	H13-O1-C2-C3 -70°; O1-C2-C3-C4 -86°; N7-C8-C9-F10 130°	0.000
2	H13-O1-C2-C3 -179°; O1-C2-C3-C4 12°; N7-C8-C9-F10 131°	0.010
3	H13-O1-C2-C3 -84°; O1-C2-C3-C4 -117°; N7-C8-C9-F10 -154°	0.067